# Reaction enthalpies from bond strengths (computed, isolated molecules, 298.15 K, bond dissociation enthalpies in kJ/mol, ±1.9 kJ/mol)

C#CCC1CCC1=O + [H][H] (hydrogen) -> O=C1CCC1 + C#CC (propyne)
Broken: C-C in C#CCC1CCC1=O 302.4, H-H in [H][H] (hydrogen) 435.4
Formed: C-H in O=C1CCC1 391.2, C-H in C#CC (propyne) 382.9
ΔH = 737.8 - 774.1 = -36.3 kJ/mol

C=CC1CCC1=O + O (water) -> C=CO (vinyl alcohol) + O=C1CCC1
Broken: C-C in C=CC1CCC1=O 392.4, O-H in O (water) 496.4
Formed: C-O in C=CO (vinyl alcohol) 458.8, C-H in O=C1CCC1 391.2
ΔH = 888.8 - 850.0 = 38.8 kJ/mol

CC(=O)C1CCC1=O + CCl (chloromethane) -> C (methane) + CC(=O)C1C(=O)CC1Cl
Broken: H-C in CC(=O)C1CCC1=O 427.9, C-Cl in CCl (chloromethane) 349.7
Formed: H-C in C (methane) 438.0, C-Cl in CC(=O)C1C(=O)CC1Cl 359.7
ΔH = 777.6 - 797.7 = -20.1 kJ/mol